Electron affinities of radicals (calculated, isolated molecules, 298.15 K, machine-learned potential, ±0.5 kcal/mol):

| radical | anion | electron affinity (kcal/mol) |
| --- | --- | --- |
| O=C(OCF)[C](O)Cl | O=C(OCF)[C-](O)Cl | 40.4 |
| [CH2]C(=O)NC(O)CC#CC | [CH2-]C(=O)NC(O)CC#CC | 45.5 |
| [CH2]C(=O)C=CCN(C)C | [CH2-]C(=O)C=CCN(C)C | 46.9 |
| [CH2]C(=O)c1nc(C(N)=O)c[nH]1 | [CH2-]C(=O)c1nc(C(N)=O)c[nH]1 | 58.8 |
| [O]N=Cc1nncc(B(O)O)c1S | [O-]N=Cc1nncc(B(O)O)c1S | 59.0 |
| CC#CCC([O])NC(C)=O | CC#CCC([O-])NC(C)=O | 62.9 |
| CC(=O)c1nc(C([NH])=O)c[nH]1 | CC(=O)c1nc(C([NH-])=O)c[nH]1 | 70.5 |
| CC#CCC(O)[N]C(C)=O | CC#CCC(O)[N-]C(C)=O | 73.0 |
| CC(=O)C1=NC(C(N)=O)=C[N]1 | CC(=O)c1nc(C(N)=O)c[n-]1 | 84.9 |
| ON=Cc1nncc(B(O)O)c1[S] | ON=Cc1nncc(B(O)O)c1[S-] | 91.9 |